Bond dissociation enthalpies, calculated (isolated molecules, 298.15 K, ±0.5 kcal/mol)

CCc1nc(CO)ns1:

| bond | radicals formed | bond dissociation enthalpy (kcal/mol) |
| --- | --- | --- |
| C-C | [CH3] (methyl radical) + [CH2]c1nc(CO)ns1 | 79.4 |
| C-H | CCc1nc([CH]O)ns1 + [H] (hydrogen atom) | 81.8 |
| C-O | [CH2]c1nsc(CC)n1 + [OH] (hydroxyl radical) | 84.4 |
| C-H | C[CH]c1nc(CO)ns1 + [H] (hydrogen atom) | 87.4 |
| C-H | [CH2]Cc1nc(CO)ns1 + [H] (hydrogen atom) | 102.4 |
| C-C | CCc1n[c]ns1 + [CH2]O | 103.2 |
| C-C | [CH2]C (ethyl radical) + OCc1n[c]sn1 | 105.8 |
| O-H | CCc1nc(C[O])ns1 + [H] (hydrogen atom) | 108.1 |

CC(=O)NC1C=C1C1CCC1:

| bond | radicals formed | bond dissociation enthalpy (kcal/mol) |
| --- | --- | --- |
| C-H | CC(=O)NC1C=C1[C]1CCC1 + [H] (hydrogen atom) | 86.4 |
| C-C | [CH3] (methyl radical) + O=[C]NC1C=C1C1CCC1 | 87.9 |
| C-N | C[C]=O (acetyl radical) + [NH]C1C=C1C1CCC1 | 92.1 |
| C-H | [CH2]C(=O)NC1C=C1C1CCC1 + [H] (hydrogen atom) | 98.4 |
| C-H | CC(=O)N[C]1C=C1C1CCC1 + [H] (hydrogen atom) | 98.6 |
| C-N | CC([NH])=O + [CH]1C=C1C1CCC1 | 99.7 |
| C-C | CC(=O)NC1[C]=C1 + [CH]1CCC1 | 100.6 |
| C-H | CC(=O)NC1C=C1C1C[CH]C1 + [H] (hydrogen atom) | 100.7 |
| N-H | CC(=O)[N]C1C=C1C1CCC1 + [H] (hydrogen atom) | 101.0 |
| C-H | CC(=O)NC1C=C1C1[CH]CC1 + [H] (hydrogen atom) | 101.2 |
| C-H | CC(=O)NC1[C]=C1C1CCC1 + [H] (hydrogen atom) | 104.8 |

CC(C#N)c1ccco1:

| bond | radicals formed | bond dissociation enthalpy (kcal/mol) |
| --- | --- | --- |
| C-C | [CH3] (methyl radical) + N#C[CH]c1ccco1 | 67.9 |
| C-H | C[C](C#N)c1ccco1 + [H] (hydrogen atom) | 76.8 |
| C-C | C[CH]C#N + [c]1ccco1 | 100.8 |
| C-C | C[CH]c1ccco1 + [C]#N | 102.1 |
| C-H | [CH2]C(C#N)c1ccco1 + [H] (hydrogen atom) | 103.1 |
| C-H | CC(C#N)c1c[c]co1 + [H] (hydrogen atom) | 119.3 |
| C-H | CC(C#N)c1[c]cco1 + [H] (hydrogen atom) | 120.2 |
| C-H | CC(C#N)c1cc[c]o1 + [H] (hydrogen atom) | 120.3 |

N#CCCC(N)=NO:

| bond | radicals formed | bond dissociation enthalpy (kcal/mol) |
| --- | --- | --- |
| N-O | [N]=C(N)CCC#N + [OH] (hydroxyl radical) | 67.2 |
| C-C | [CH2]C#N + [CH2]C(N)=NO | 73.8 |
| O-H | N#CCCC(N)=N[O] + [H] (hydrogen atom) | 89.3 |
| C-H | N#CC[CH]C(N)=NO + [H] (hydrogen atom) | 91.5 |
| C-H | N#C[CH]CC(N)=NO + [H] (hydrogen atom) | 93.8 |
| N-H | N#CCCC([NH])=NO + [H] (hydrogen atom) | 93.9 |
| C-C | [CH2]CC#N + N[C]=NO | 103.6 |
| C-N | N#CCC[C]=NO + [NH2] (amino radical) | 104.6 |
| C-C | [C]#N + [CH2]CC(N)=NO | 121.0 |

CCC=NCc1ccccc1:

| bond | radicals formed | bond dissociation enthalpy (kcal/mol) |
| --- | --- | --- |
| C-N | CCC=[N] + [CH2]c1ccccc1 (benzyl radical) | 62.4 |
| C-H | CCC=N[CH]c1ccccc1 + [H] (hydrogen atom) | 77.5 |
| C-C | [CH3] (methyl radical) + [CH2]C=NCc1ccccc1 | 79.1 |
| C-H | C[CH]C=NCc1ccccc1 + [H] (hydrogen atom) | 87.3 |
| C-C | [CH2]C (ethyl radical) + [CH]=NCc1ccccc1 | 90.4 |
| C-C | [CH2]N=CCC + [c]1ccccc1 (phenyl radical) | 91.0 |
| C-H | CC[C]=NCc1ccccc1 + [H] (hydrogen atom) | 97.1 |
| C-H | [CH2]CC=NCc1ccccc1 + [H] (hydrogen atom) | 101.9 |
| C-H | CCC=NCc1c[c]ccc1 + [H] (hydrogen atom) | 112.4 |
| C-H | CCC=NCc1[c]cccc1 + [H] (hydrogen atom) | 112.4 |
| C-H | CCC=NCc1cc[c]cc1 + [H] (hydrogen atom) | 112.8 |

CSCOCc1ccnc(C(F)(F)B(O)O)n1:

| bond | radicals formed | bond dissociation enthalpy (kcal/mol) |
| --- | --- | --- |
| C-S | C[S] + [CH2]OCc1ccnc(C(F)(F)B(O)O)n1 | 71.6 |
| C-O | CSC[O] + [CH2]c1ccnc(C(F)(F)B(O)O)n1 | 74.4 |
| C-S | [CH3] (methyl radical) + OB(O)C(F)(F)c1nccc(COC[S])n1 | 74.6 |
| C-O | [CH2]SC + [O]Cc1ccnc(C(F)(F)B(O)O)n1 | 79.6 |
| C-H | CSCO[CH]c1ccnc(C(F)(F)B(O)O)n1 + [H] (hydrogen atom) | 83.5 |
| C-C | CSCOCc1ccn[c]n1 + OB(O)[C](F)F | 93.3 |
| C-H | CS[CH]OCc1ccnc(C(F)(F)B(O)O)n1 + [H] (hydrogen atom) | 94.4 |
| C-H | [CH2]SCOCc1ccnc(C(F)(F)B(O)O)n1 + [H] (hydrogen atom) | 95.0 |
| C-B | CSCOCc1ccnc([C](F)F)n1 + O[B]O | 95.7 |
| C-C | [CH2]OCSC + OB(O)C(F)(F)c1n[c]ccn1 | 97.9 |
| C-F | CSCOCc1ccnc([C](F)B(O)O)n1 + [F] (fluorine atom) | 99.1 |
| C-H | CSCOCc1c[c]nc(C(F)(F)B(O)O)n1 + [H] (hydrogen atom) | 107.6 |
| C-H | CSCOCc1[c]cnc(C(F)(F)B(O)O)n1 + [H] (hydrogen atom) | 116.3 |
| O-H | CSCOCc1ccnc(C(F)(F)B([O])O)n1 + [H] (hydrogen atom) | 118.8 |
| B-O | CSCOCc1ccnc(C(F)(F)[B]O)n1 + [OH] (hydroxyl radical) | 154.2 |

CC(=O)OC(CN)C(=O)NCN(C)C:

| bond | radicals formed | bond dissociation enthalpy (kcal/mol) |
| --- | --- | --- |
| C-N | [CH2]NC(=O)C(CN)OC(C)=O + C[N]C | 75.1 |
| C-C | CC(=O)O[CH]C(=O)NCN(C)C + [CH2]N | 77.3 |
| C-N | C[N]CNC(=O)C(CN)OC(C)=O + [CH3] (methyl radical) | 79.7 |
| C-O | CC([O])=O + CN(C)CNC(=O)[CH]CN | 84.2 |
| C-C | CC(=O)O[CH]CN + CN(C)CN[C]=O | 87.1 |
| C-N | [CH2]C(OC(C)=O)C(=O)NCN(C)C + [NH2] (amino radical) | 87.7 |
| C-N | CC(=O)OC(CN)C([NH])=O + [CH2]N(C)C | 91.7 |
| C-H | CC(=O)OC(CN)C(=O)N[CH]N(C)C + [H] (hydrogen atom) | 91.9 |
| C-H | CC(=O)OC([CH]N)C(=O)NCN(C)C + [H] (hydrogen atom) | 92.0 |
| C-H | [CH2]N(C)CNC(=O)C(CN)OC(C)=O + [H] (hydrogen atom) | 93.1 |
| C-H | CC(=O)O[C](CN)C(=O)NCN(C)C + [H] (hydrogen atom) | 94.7 |
| C-O | C[C]=O (acetyl radical) + CN(C)CNC(=O)C([O])CN | 95.0 |
| C-C | [CH3] (methyl radical) + CN(C)CNC(=O)C(CN)O[C]=O | 95.1 |
| C-H | [CH2]C(=O)OC(CN)C(=O)NCN(C)C + [H] (hydrogen atom) | 98.8 |
| C-N | CC(=O)OC([C]=O)CN + CN(C)C[NH] | 99.0 |
| N-H | CC(=O)OC(C[NH])C(=O)NCN(C)C + [H] (hydrogen atom) | 101.5 |
| N-H | CC(=O)OC(CN)C(=O)[N]CN(C)C + [H] (hydrogen atom) | 108.0 |

CP(C)C1Cc2cncnc21:

| bond | radicals formed | bond dissociation enthalpy (kcal/mol) |
| --- | --- | --- |
| C-P | C[P]C + [CH]1Cc2cncnc21 | 69.3 |
| C-P | [CH3] (methyl radical) + C[P]C1Cc2cncnc21 | 74.7 |
| C-H | CP(C)[C]1Cc2cncnc21 + [H] (hydrogen atom) | 89.4 |
| C-H | CP(C)C1[CH]c2cncnc21 + [H] (hydrogen atom) | 93.4 |
| C-H | [CH2]P(C)C1Cc2cncnc21 + [H] (hydrogen atom) | 98.1 |
| C-H | CP(C)C1Cc2[c]ncnc21 + [H] (hydrogen atom) | 105.9 |
| C-H | CP(C)C1Cc2cn[c]nc21 + [H] (hydrogen atom) | 108.4 |